**Computed conformers (gas phase, atoms numbered as in the SMILES, hydrogens last, ±0.004 eV)**

CC(=O)N[C@H](CCC1CC1)CC(N)=O:

conformer	shape	energy above the lowest (eV)
1	C1-C2-N4-C5 -180°; C2-N4-C5-C6 -102°; N4-C5-C6-C7 61°; C5-C6-C7-C8 179°; C6-C7-C8-C9 -155°; hydrogen bond N4-H···O14 2.09 Å	0.000
2	C1-C2-N4-C5 178°; C2-N4-C5-C6 179°; N4-C5-C6-C7 176°; C5-C6-C7-C8 -175°; C6-C7-C8-C9 -151°	0.039
3	C1-C2-N4-C5 -170°; C2-N4-C5-C6 -147°; N4-C5-C6-C7 178°; C5-C6-C7-C8 -173°; C6-C7-C8-C9 83°; hydrogen bond N4-H···O14 2.26 Å	0.046
4	C1-C2-N4-C5 -171°; C2-N4-C5-C6 -146°; N4-C5-C6-C7 -178°; C5-C6-C7-C8 -58°; C6-C7-C8-C9 -150°; hydrogen bond N4-H···O14 2.26 Å	0.047
5	C1-C2-N4-C5 175°; C2-N4-C5-C6 66°; N4-C5-C6-C7 58°; C5-C6-C7-C8 60°; C6-C7-C8-C9 -165°	0.056

CC(=O)N[C@H](CCCl)Cc1ccccc1:

conformer	shape	energy above the lowest (eV)
1	C1-C2-N4-C5 173°; C2-N4-C5-C6 65°; N4-C5-C6-C7 51°; C5-C6-C7-Cl8 59°; N4-C5-C9-C10 -53°	0.000
2	C1-C2-N4-C5 171°; C2-N4-C5-C6 69°; N4-C5-C6-C7 177°; C5-C6-C7-Cl8 -56°; N4-C5-C9-C10 -52°	0.045
3	C1-C2-N4-C5 -179°; C2-N4-C5-C6 -151°; N4-C5-C6-C7 -77°; C5-C6-C7-Cl8 65°; N4-C5-C9-C10 -170°	0.051
4	C1-C2-N4-C5 -173°; C2-N4-C5-C6 -158°; N4-C5-C6-C7 171°; C5-C6-C7-Cl8 -177°; N4-C5-C9-C10 59°	0.089
5	C1-C2-N4-C5 -172°; C2-N4-C5-C6 -78°; N4-C5-C6-C7 -176°; C5-C6-C7-Cl8 -55°; N4-C5-C9-C10 -54°	0.106

CC(=O)N[C@H](CCN(C)C)CC(=O)O:

conformer	shape	energy above the lowest (eV)
1	C1-C2-N4-C5 172°; C2-N4-C5-C6 -165°; N4-C5-C6-C7 54°; C5-C6-C7-N8 -79°; C6-C7-N8-C9 -78°; hydrogen bond N4-H···N8 2.03 Å	0.000
2	C1-C2-N4-C5 -170°; C2-N4-C5-C6 63°; N4-C5-C6-C7 53°; C5-C6-C7-N8 47°; C6-C7-N8-C9 64°	0.057
3	C1-C2-N4-C5 178°; C2-N4-C5-C6 -107°; N4-C5-C6-C7 65°; C5-C6-C7-N8 -170°; C6-C7-N8-C9 -67°; hydrogen bond N4-H···O13 2.19 Å	0.076
4	C1-C2-N4-C5 173°; C2-N4-C5-C6 -99°; N4-C5-C6-C7 -70°; C5-C6-C7-N8 56°; C6-C7-N8-C9 71°; hydrogen bond N4-H···N8 2.27 Å	0.084
5	C1-C2-N4-C5 -172°; C2-N4-C5-C6 -148°; N4-C5-C6-C7 65°; C5-C6-C7-N8 173°; C6-C7-N8-C9 -169°	0.096

CC(=O)N[C@H](CCN)CCS(C)(=O)=O:

conformer	shape	energy above the lowest (eV)
1	C1-C2-N4-C5 175°; C2-N4-C5-C6 -137°; N4-C5-C6-C7 -66°; C5-C6-C7-N8 67°; C6-C7-N8-H24 71°; hydrogen bond N4-H···N8 2.10 Å	0.000
2	C1-C2-N4-C5 177°; C2-N4-C5-C6 -137°; N4-C5-C6-C7 -63°; C5-C6-C7-N8 67°; C6-C7-N8-H24 71°; hydrogen bond N4-H···N8 2.09 Å	0.064
3	C1-C2-N4-C5 173°; C2-N4-C5-C6 -159°; N4-C5-C6-C7 47°; C5-C6-C7-N8 -78°; C6-C7-N8-H24 -177°; hydrogen bond N4-H···N8 2.03 Å	0.101
4	C1-C2-N4-C5 180°; C2-N4-C5-C6 -140°; N4-C5-C6-C7 180°; C5-C6-C7-N8 -52°; C6-C7-N8-H24 -67°	0.143
5	C1-C2-N4-C5 179°; C2-N4-C5-C6 -140°; N4-C5-C6-C7 65°; C5-C6-C7-N8 177°; C6-C7-N8-H24 -175°	0.164